## Computed bonds broken and formed (isolated molecules, 298.15 K, bond dissociation enthalpies in kcal/mol, from a machine-learned potential, ±0.5 kcal/mol)

C#CCCC#CBr + [H][H] (hydrogen) → CC#CBr + C#CC (propyne); broken C-C in C#CCCC#CBr 67.1, H-H in [H][H] (hydrogen) 104.1; formed C-H in CC#CBr 91.1, C-H in C#CC (propyne) 91.5; ΔH 171.2 - 182.6 = -11.4 kcal/mol

CN(C)C(=O)CB(O)O + N (ammonia) → CN(C)N + O=CCB(O)O; broken N-C in CN(C)C(=O)CB(O)O 93.5, N-H in N (ammonia) 107.2; formed N-N in CN(C)N 62.4, C-H in O=CCB(O)O 90.3; ΔH 200.7 - 152.7 = 48.0 kcal/mol

Sc1ccnc(Cl)n1 + Cl (hydrogen chloride) → ClCl (chlorine) + Sc1ccncn1; broken Cl-C in Sc1ccnc(Cl)n1 93.4, Cl-H in Cl (hydrogen chloride) 103.0; formed Cl-Cl in ClCl (chlorine) 57.8, C-H in Sc1ccncn1 108.9; ΔH 196.4 - 166.7 = 29.7 kcal/mol

COC(CC#N)OC + [H][H] (hydrogen) → COCCC#N + CO (methanol); broken C-O in COC(CC#N)OC 88.6, H-H in [H][H] (hydrogen) 104.1; formed C-H in COCCC#N 95.9, O-H in CO (methanol) 104.7; ΔH 192.7 - 200.6 = -7.9 kcal/mol